Electron affinities of radicals (calculated, isolated molecules, 298.15 K, from a machine-learned potential, ±1.7 kJ/mol)

radical: anion; electron affinity (kJ/mol)
- [NH]CC1CS1: [NH-]CC1CS1; 117
- NC(=O)[C]1CS1: NC(=O)[C-]1CS1; 163
- N#C[C]1CS1: N#C[C-]1CS1; 194
- [NH]C(=O)C1CS1: [NH-]C(=O)C1CS1; 294